Computed conformers (gas phase, atoms numbered as in the SMILES, hydrogens last, from a machine-learned potential, ±0.1 kcal/mol)

**N#CC/C(O)=C/S**

| conformer | shape | energy above the lowest (kcal/mol) |
| --- | --- | --- |
| 1 | C2-C3-C4-O5 -65°; C3-C4-O5-H10 179°; C4-C6-S7-H12 102° | 0.00 |
| 2 | C2-C3-C4-O5 -65°; C3-C4-O5-H10 179°; C4-C6-S7-H12 -101° | 0.14 |
| 3 | C2-C3-C4-O5 -180°; C3-C4-O5-H10 179°; C4-C6-S7-H12 179° | 2.23 |
| 4 | C2-C3-C4-O5 -52°; C3-C4-O5-H10 34°; C4-C6-S7-H12 0° | 2.93 |

**N#CC/C(O)=C\S**

| conformer | shape | energy above the lowest (kcal/mol) |
| --- | --- | --- |
| 1 | C2-C3-C4-O5 69°; C3-C4-O5-H10 -176°; C4-C6-S7-H12 -118° | 0.00 |
| 2 | C2-C3-C4-O5 -97°; C3-C4-O5-H10 176°; C4-C6-S7-H12 -74° | 0.22 |
| 3 | C2-C3-C4-O5 -42°; C3-C4-O5-H10 27°; C4-C6-S7-H12 -123° | 0.34 |
| 4 | C2-C3-C4-O5 -44°; C3-C4-O5-H10 26°; C4-C6-S7-H12 109° | 0.77 |
| 5 | C2-C3-C4-O5 1°; C3-C4-O5-H10 -2°; C4-C6-S7-H12 -178° | 2.62 |

**N#CC/C(O)=C/c1ccco1**

| conformer | shape | energy above the lowest (kcal/mol) |
| --- | --- | --- |
| 1 | C2-C3-C4-O5 -180°; C3-C4-O5-H14 -180°; C4-C6-C7-C8 180° | 0.00 |
| 2 | C2-C3-C4-O5 -65°; C3-C4-O5-H14 179°; C4-C6-C7-C8 -180° | 1.43 |
| 3 | C2-C3-C4-O5 180°; C3-C4-O5-H14 -171°; C4-C6-C7-C8 32° | 3.32 |
| 4 | C2-C3-C4-O5 -66°; C3-C4-O5-H14 -172°; C4-C6-C7-C8 32° | 4.38 |
| 5 | C2-C3-C4-O5 -49°; C3-C4-O5-H14 25°; C4-C6-C7-C8 -2° | 5.17 |

**N#CC/C(O)=C/c1cccs1**

| conformer | shape | energy above the lowest (kcal/mol) |
| --- | --- | --- |
| 1 | C2-C3-C4-O5 -179°; C3-C4-O5-H14 174°; C4-C6-C7-C8 -42° | 0.00 |
| 2 | C2-C3-C4-O5 180°; C3-C4-O5-H14 171°; C4-C6-C7-C8 156° | 0.11 |
| 3 | C2-C3-C4-O5 -66°; C3-C4-O5-H14 -175°; C4-C6-C7-C8 41° | 1.11 |
| 4 | C2-C3-C4-O5 -64°; C3-C4-O5-H14 172°; C4-C6-C7-C8 -40° | 1.15 |
| 5 | C2-C3-C4-O5 -49°; C3-C4-O5-H14 26°; C4-C6-C7-C8 -4° | 2.33 |